# Calculated enthalpies of isomers (gas phase, 298.15 K)

## C8H6N2O2 (±0.5 kcal/mol)

isomer,relative enthalpy (kcal/mol)
CC(=O)Oc1ccc(C#N)nc1,0.0
NC(=O)c1onc2ccccc12,14.8
O=[N+]([O-])c1ccc2cc[nH]c2c1,48.4

## C13H21N3O3 (±0.8 kcal/mol)

isomer,relative enthalpy (kcal/mol)
COC(=O)N1[C@@H]2[C@@H]3CCCC[C@@H]3N[C@@H]2C[C@@H]1C(N)=O,0.0
CCc1nnoc1CO[C@@H]1NC[C@@H]2[C@@H]1CCC[C@H]2O,76.5
CC(C)c1conc1OC(=O)[C@@H]1CCCC[C@H]1NN,77.2
N[C@@H](CO[C@@H]1COCC[C@H]2CC[C@H]21)n1ccc(O)n1,80.5
CC(C)[C@@H]1CC[C@@H](C)N1[C@H](O/C=N\O)c1ccno1,112.1
CCOCO[C@H]1C[C@@H](C[C@@H](NO)c2ccnnc2)C1,127.2

## C5H10N2O (±0.18 kcal/mol)

isomer,relative enthalpy (kcal/mol)
C[C@@H]1C[C@H](/C=N/O)N1,0.0
C[C@@H]1C[C@@H](/C=N/O)N1,0.5
C[C@@H]1C[C@H](/C=N\O)N1,0.6
C[C@@H]1C[C@@H](/C=N\O)N1,1.5